Computed enthalpies of homolysis of COC(=O)C1CCC(NS(=O)(=O)C2CSc3c(C)coc3C2)CC1 (gas phase, 298.15 K, machine-learned potential, ±3 kJ/mol):

bond	radicals formed	enthalpy of homolysis (kJ/mol)
C-O	[CH3] + Cc1coc2c1SCC(S(=O)(=O)NC1CCC(C([O])=O)CC1)C2	365.8
C-O	C[O] + Cc1coc2c1SCC(S(=O)(=O)NC1CCC([C]=O)CC1)C2	419.6
C-C	CO[C]=O + Cc1coc2c1SCC(S(=O)(=O)NC1CC[CH]CC1)C2	387.9
C-N	COC(=O)C1CC[CH]CC1 + Cc1coc2c1SCC(S([NH])(=O)=O)C2	379.5
N-S	COC(=O)C1CCC([NH])CC1 + Cc1coc2c1SCC([S](=O)=O)C2	316.0
C-S	COC(=O)C1CCC(N[S](=O)=O)CC1 + Cc1coc2c1SC[CH]C2	303.8
C-C	COC(=O)C1CCC(NS(=O)(=O)C2CSc3[c]coc3C2)CC1 + [CH3]	468.4
C-H	[CH2]OC(=O)C1CCC(NS(=O)(=O)C2CSc3c(C)coc3C2)CC1 + [H]	416.2
C-H	COC(=O)[C]1CCC(NS(=O)(=O)C2CSc3c(C)coc3C2)CC1 + [H]	382.8
C-H	COC(=O)C1[CH]CC(NS(=O)(=O)C2CSc3c(C)coc3C2)CC1 + [H]	416.3
C-H	COC(=O)C1C[CH]C(NS(=O)(=O)C2CSc3c(C)coc3C2)CC1 + [H]	421.3
C-H	COC(=O)C1CC[C](NS(=O)(=O)C2CSc3c(C)coc3C2)CC1 + [H]	401.3
N-H	COC(=O)C1CCC([N]S(=O)(=O)C2CSc3c(C)coc3C2)CC1 + [H]	419.4
C-H	COC(=O)C1CCC(NS(=O)(=O)[C]2CSc3c(C)coc3C2)CC1 + [H]	395.4
C-H	COC(=O)C1CCC(NS(=O)(=O)C2[CH]Sc3c(C)coc3C2)CC1 + [H]	389.7
C-H	[CH2]c1coc2c1SCC(S(=O)(=O)NC1CCC(C(=O)OC)CC1)C2 + [H]	378.8
C-H	COC(=O)C1CCC(NS(=O)(=O)C2CSc3c(C)[c]oc3C2)CC1 + [H]	502.0
C-H	COC(=O)C1CCC(NS(=O)(=O)C2[CH]c3occ(C)c3SC2)CC1 + [H]	344.4